Enthalpies of isomers (calculated, gas phase, 298.15 K, ±0.3 kcal/mol)

**C16H29NS**

isomer: relative enthalpy (kcal/mol)
- C1CC[C@@H](NC[C@H]2CCC[C@@H]3CCC[C@@H]3C2)SC1: 3.0
- C1CC[C@@H](NC[C@@H]2CCC[C@H]3CCC[C@H]3C2)SC1: 2.9
- C1CC[C@@H](NC[C@@H]2CCC[C@@H]3CCC[C@@H]3C2)SC1: 1.4
- C1CC[C@@H](NC[C@@H]2CCC[C@@H]3CCC[C@H]3C2)SC1: 0.0

**C4H12ClNSi**

- CN(C)C[C@@H]([SiH3])Cl: 3.8
- CN(C)C[SiH2]CCl: 0.0

**C13H22F2S**

- CC(C)[C@@H]1CC[C@@]2(C(F)F)CSCC[C@H]2C1: 4.7
- CC(C)[C@@H]1CC[C@]2(C(F)F)CSCC[C@H]2C1: 2.7
- CC(C)[C@@H]1CC[C@@]2(C(F)F)CSCC[C@@H]2C1: 0.7
- CC(C)[C@@H]1CC[C@]2(C(F)F)CSCC[C@@H]2C1: 0.0

**C17H33N3SSi**

- CC(C)(C)C[Si](C)(C)[C@@H]1CN[C@H]2S[C@@H](C#N)CC[C@@H](N)[C@H]2C1: 3.6
- CC(C)(C)C[Si](C)(C)[C@@H]1CN[C@@H]2S[C@@H](C#N)CC[C@H](N)[C@H]2C1: 2.9
- CC(C)(C)C[Si](C)(C)[C@@H]1CN[C@H]2S[C@@H](C#N)CC[C@H](N)[C@@H]2C1: 0.8
- CC(C)(C)C[Si](C)(C)[C@@H]1CN[C@@H]2S[C@H](C#N)CC[C@H](N)[C@@H]2C1: 0.0